Computed reaction energies (gas phase, 298.15 K, ±0.7 kcal/mol)

reaction	heat of reaction (kcal/mol)
CSC1CCCC1OP(=O)(O)O + OO → CS(=O)C1CCCC1OP(=O)(O)O + O	-55.4
CSC1CCCC1OP(=O)(O)O + ClCl → CSC1(Cl)CCCC1OP(=O)(O)O + Cl	-30.0
CSC1CCCC1OP(=O)(O)O + O → CSC1CCCC1O + O=P(O)(O)O	5.6
CSC1CCCC1OP(=O)(O)O + ClCl → CSC1CC(Cl)CC1OP(=O)(O)O + Cl	-26.6
CSC1CCCC1S + OO → CS(=O)C1CCCC1S + O	-53.3
CSC1CCCC1S + ClCl → SC1CCCC1SCCl + Cl	-27.4
CSC1CCCC1S + ClCl → CSC1CC(Cl)CC1S + Cl	-30.0
CSC1CCCC1SC + ClCl → CSC1CC(Cl)CC1SC + Cl	-30.7
CSC1CCCC1SC + OO → CSC1CCCC1S(C)=O + O	-53.8
CSC1CCCC1SC + ClCl → CSC1CCCC1(Cl)SC + Cl	-30.0
CSC1CCCC1[N+](=O)[O-] + OO → CS(=O)C1CCCC1[N+](=O)[O-] + O	-52.9
CSC1CCCC1[N+](=O)[O-] + ClCl → O=[N+]([O-])C1CCCC1SCCl + Cl	-27.2
CSC1CCCC1[N+](=O)[O-] + 3 [H][H] → CSC1CCCC1N + 2 O	-102.8
CSC1CCCC1[N+](=O)[O-] + ClCl → CSC1CCC(Cl)C1[N+](=O)[O-] + Cl	-28.1
ClC1CCCC1Cc1ccccc1 + ClCl → Clc1ccc(CC2CCCC2Cl)cc1 + Cl	-29.6
ClC1CCCC1Cc1ccccc1 + ClCl → ClC1(Cl)CCCC1Cc1ccccc1 + Cl	-28.6
ClC1CCCC1Cc1ccccc1 + C → CC1CCCC1Cl + Cc1ccccc1	4.0
ClC1CCCC1Cc1ccccc1 + ClCl → ClC1CCC(Cl)C1Cc1ccccc1 + Cl	-31.1
FC(F)(F)C1CCCC1Br + N → NC1CCCC1C(F)(F)F + Br	3.3
FC(F)(F)C1CCCC1Br → FC(F)(F)C1C=CCC1 + Br	14.8
FC(F)(F)C1CCCC1Br + Cl → FC(F)(F)C1CCCC1Cl + Br	1.8
FC(F)(F)C1CCCC1Br + C → CC1CCCC1Br + FC(F)F	8.1
FC(F)(F)C1CCCC1Cc1ccccc1 + C → CC1CCCC1Cc1ccccc1 + FC(F)F	10.7
FC(F)(F)C1CCCC1Cc1ccccc1 + ClCl → FC(F)(F)C1CCCC1Cc1ccccc1Cl + Cl	-29.9
FC(F)(F)C1CCCC1Cc1ccccc1 + O[N+](=O)[O-] → O=[N+]([O-])c1cccc(CC2CCCC2C(F)(F)F)c1 + O	-30.3
FC(F)(F)C1CCCC1Cc1ccccc1 + ClCl → FC(F)(F)C1CCCC1Cc1ccc(Cl)cc1 + Cl	-28.9
FC(F)(F)C1CCCC1S + ClCl → FC(F)(F)C1C(S)CCC1Cl + Cl	-28.9
FC(F)(F)C1CCCC1S + ClCl → FC(F)(F)C1CCC(Cl)C1S + Cl	-29.8
FC(F)(F)C1CCCC1S + C → CC1CCCC1S + FC(F)F	9.1
FC1CCCC1C1CC1 + ClCl → FC1CCCC1C1CC1Cl + Cl	-28.5
FC1CCCC1C1CC1 + ClCl → FC1CCCC1C1(Cl)CC1 + Cl	-30.9
FC1CCCC1C1CC1 + [H][H] → CC(C)C1CCCC1F	-37.4
FC1CCCC1C1CC1 + [H][H] → CCCC1CCCC1F	-36.0
FC1CCCC1Cc1ccccc1 + ClCl → FC1CCCC1Cc1ccc(Cl)cc1 + Cl	-29.6
FC1CCCC1Cc1ccccc1 + ClCl → FC1CCCC1Cc1cccc(Cl)c1 + Cl	-29.8
FC1CCCC1Cc1ccccc1 + C → CC1CCCC1F + Cc1ccccc1	3.8
FC1CCCC1Cc1ccccc1 + O[N+](=O)[O-] → O=[N+]([O-])c1cccc(CC2CCCC2F)c1 + O	-31.1
FC1CCCC1F + ClCl → FC1CC(Cl)CC1F + Cl	-29.3
FC1CCCC1F + ClCl → FC1CCC(Cl)C1F + Cl	-27.8
FC1CCCC1S + ClCl → FC1CC(Cl)CC1S + Cl	-30.5
FC1CCCC1S + ClCl → FC1C(S)CCC1Cl + Cl	-29.4